**Proton affinities (computed, isolated molecules, 298.15 K, ±0.5 kcal/mol)**

C#Cc1csc(Cc2ccccc2)n1:

| ion formed | atom | proton affinity (kcal/mol) |
| --- | --- | --- |
| C#Cc1csc(Cc2ccccc2)[nH+]1 | N | 224.9 |

C#Cc1csc(N)n1:

| ion formed | atom | proton affinity (kcal/mol) |
| --- | --- | --- |
| C#Cc1csc(N)[nH+]1 | N | 221.9 |
| C#Cc1csc([NH3+])n1 | N | 197.6 |

C#Cc1csc(NC(C)=O)n1:

| ion formed | atom | proton affinity (kcal/mol) |
| --- | --- | --- |
| C#Cc1csc(NC(C)=O)[nH+]1 | N | 221.8 |
| C#Cc1csc(NC(C)=[OH+])n1 | O | 213.9 |

C#Cc1csc(O)n1:

| ion formed | atom | proton affinity (kcal/mol) |
| --- | --- | --- |
| C#Cc1csc(O)[nH+]1 | N | 213.0 |
| C#Cc1csc([OH2+])n1 | O | 162.6 |

C#Cc1csc(OC(C)=O)n1:

| ion formed | atom | proton affinity (kcal/mol) |
| --- | --- | --- |
| C#Cc1csc(OC(C)=O)[nH+]1 | N | 220.3 |

C#Cc1csc(S(C)(=O)=O)n1:

| ion formed | atom | proton affinity (kcal/mol) |
| --- | --- | --- |
| C#Cc1csc(S(C)(=O)=O)[nH+]1 | N | 209.0 |
| C#Cc1csc(S(C)(=O)=[OH+])n1 | O | 192.9 |

C#Cc1csc(S)n1:

| ion formed | atom | proton affinity (kcal/mol) |
| --- | --- | --- |
| C#Cc1csc(S)[nH+]1 | N | 215.6 |
| C#Cc1csc([SH2+])n1 | S | 178.0 |

C#Cc1csc(SC)n1:

| ion formed | atom | proton affinity (kcal/mol) |
| --- | --- | --- |
| C#Cc1csc(SC)[nH+]1 | N | 220.2 |
| C#Cc1csc([SH+]C)n1 | S | 190.6 |